Conformers, calculated (isolated molecules, atoms numbered as in the SMILES, hydrogens last, from a machine-learned potential, ±0.4 kJ/mol)

**N#Cc1ccc(C(=O)N2CCc3cncnc3CC2)cc1**

{"conformer": "1", "shape": "C5-C6-C7-O8 -47°; C6-C7-N9-C10 176°", "relative_energy_kj_per_mol": 0.0}
{"conformer": "2", "shape": "C5-C6-C7-O8 -127°; C6-C7-N9-C10 29°", "relative_energy_kj_per_mol": 0.8}
{"conformer": "3", "shape": "C5-C6-C7-O8 126°; C6-C7-N9-C10 -28°", "relative_energy_kj_per_mol": 0.8}

**CCNC(=O)[C@H](N)P(C)C**

{"conformer": "1", "shape": "C1-C2-N3-C4 -84°; C2-N3-C4-O5 -1°; N3-C4-C6-N7 17°; C4-C6-N7-H18 79°; C4-C6-P8-C9 -66°", "relative_energy_kj_per_mol": 0.0}
{"conformer": "2", "shape": "C1-C2-N3-C4 -144°; C2-N3-C4-O5 -3°; N3-C4-C6-N7 19°; C4-C6-N7-H18 -162°; C4-C6-P8-C9 -68°", "relative_energy_kj_per_mol": 2.3}
{"conformer": "3", "shape": "C1-C2-N3-C4 -81°; C2-N3-C4-O5 3°; N3-C4-C6-N7 179°; C4-C6-N7-H18 -4°; C4-C6-P8-C9 70°; hydrogen bond N7-H···O5 2.10 Å", "relative_energy_kj_per_mol": 8.1}
{"conformer": "4", "shape": "C1-C2-N3-C4 79°; C2-N3-C4-O5 6°; N3-C4-C6-N7 9°; C4-C6-N7-H18 146°; C4-C6-P8-C9 -64°; hydrogen bond N3-H···N7 2.12 Å", "relative_energy_kj_per_mol": 8.2}
{"conformer": "5", "shape": "C1-C2-N3-C4 -85°; C2-N3-C4-O5 0°; N3-C4-C6-N7 -16°; C4-C6-N7-H18 159°; C4-C6-P8-C9 65°", "relative_energy_kj_per_mol": 13.8}

**CS[C@H](Br)CC=O**

{"conformer": "1", "shape": "C1-S2-C3-Br4 -65°; S2-C3-C5-C6 -164°; C3-C5-C6-O7 15°", "relative_energy_kj_per_mol": 0.0}
{"conformer": "2", "shape": "C1-S2-C3-Br4 -71°; S2-C3-C5-C6 -80°; C3-C5-C6-O7 -14°", "relative_energy_kj_per_mol": 1.6}
{"conformer": "3", "shape": "C1-S2-C3-Br4 72°; S2-C3-C5-C6 -51°; C3-C5-C6-O7 130°", "relative_energy_kj_per_mol": 2.7}
{"conformer": "4", "shape": "C1-S2-C3-Br4 68°; S2-C3-C5-C6 -159°; C3-C5-C6-O7 15°", "relative_energy_kj_per_mol": 3.5}
{"conformer": "5", "shape": "C1-S2-C3-Br4 -68°; S2-C3-C5-C6 -65°; C3-C5-C6-O7 -90°", "relative_energy_kj_per_mol": 4.7}

**N/C=C/[C@H]1C[C@@H]1C(=O)O**

{"conformer": "1", "shape": "H10-N1-C2-C3 -18°; C2-C3-C4-C5 28°; C5-C6-C7-O8 -30°; C6-C7-O9-H18 179°", "relative_energy_kj_per_mol": 0.0}
{"conformer": "2", "shape": "H10-N1-C2-C3 149°; C2-C3-C4-C5 -101°; C5-C6-C7-O8 -30°; C6-C7-O9-H18 180°", "relative_energy_kj_per_mol": 2.1}
{"conformer": "3", "shape": "H10-N1-C2-C3 149°; C2-C3-C4-C5 31°; C5-C6-C7-O8 148°; C6-C7-O9-H18 -179°", "relative_energy_kj_per_mol": 4.6}
{"conformer": "4", "shape": "H10-N1-C2-C3 -18°; C2-C3-C4-C5 -105°; C5-C6-C7-O8 149°; C6-C7-O9-H18 -179°", "relative_energy_kj_per_mol": 5.9}

**C#CCC(=O)/C=C\[C@H](O)CC#N**

{"conformer": "1", "shape": "C2-C3-C4-O5 127°; C3-C4-C6-C7 -161°; C6-C7-C8-O9 -70°; C7-C8-O9-H19 71°; C7-C8-C10-C11 -59°; hydrogen bond O9-H···O5 1.95 Å", "relative_energy_kj_per_mol": 0.0}
{"conformer": "2", "shape": "C2-C3-C4-O5 -138°; C3-C4-C6-C7 -163°; C6-C7-C8-O9 -72°; C7-C8-O9-H19 71°; C7-C8-C10-C11 -58°; hydrogen bond O9-H···O5 1.97 Å", "relative_energy_kj_per_mol": 0.1}
{"conformer": "3", "shape": "C2-C3-C4-O5 -2°; C3-C4-C6-C7 -160°; C6-C7-C8-O9 -72°; C7-C8-O9-H19 71°; C7-C8-C10-C11 -58°; hydrogen bond O9-H···O5 1.97 Å", "relative_energy_kj_per_mol": 3.2}
{"conformer": "4", "shape": "C2-C3-C4-O5 -136°; C3-C4-C6-C7 -164°; C6-C7-C8-O9 -74°; C7-C8-O9-H19 70°; C7-C8-C10-C11 57°; hydrogen bond O9-H···O5 2.00 Å", "relative_energy_kj_per_mol": 3.7}

**C=C[C@H](S/C=C/C#N)c1ccco1**

{"conformer": "1", "shape": "C1-C2-C3-S4 125°; C2-C3-S4-C5 -58°; C3-S4-C5-C6 -167°; C2-C3-C9-C10 -114°", "relative_energy_kj_per_mol": 0.0}
{"conformer": "2", "shape": "C1-C2-C3-S4 1°; C2-C3-S4-C5 -71°; C3-S4-C5-C6 168°; C2-C3-C9-C10 22°", "relative_energy_kj_per_mol": 0.8}
{"conformer": "3", "shape": "C1-C2-C3-S4 -114°; C2-C3-S4-C5 61°; C3-S4-C5-C6 163°; C2-C3-C9-C10 -127°", "relative_energy_kj_per_mol": 0.8}
{"conformer": "4", "shape": "C1-C2-C3-S4 -107°; C2-C3-S4-C5 -171°; C3-S4-C5-C6 -167°; C2-C3-C9-C10 -128°", "relative_energy_kj_per_mol": 1.6}
{"conformer": "5", "shape": "C1-C2-C3-S4 -115°; C2-C3-S4-C5 -72°; C3-S4-C5-C6 162°; C2-C3-C9-C10 8°", "relative_energy_kj_per_mol": 2.0}